## Computed electron affinities of radicals (gas phase, 298.15 K, ±0.5 kcal/mol)

radical: anion | electron affinity (kcal/mol)
[CH2]S(=O)(=O)c1ccc(C(C)C)nc1: [CH2-]S(=O)(=O)c1ccc(C(C)C)nc1 | 58.2
CC(C)c1ccc([S])cn1: CC(C)c1ccc([S-])cn1 | 58.5
CC(C)c1ccc([S])nc1: CC(C)c1ccc([S-])nc1 | 58.5